Computed conformers (gas phase, atoms numbered as in the SMILES, hydrogens last, ±0.1 kcal/mol):

**C#C[C@]1(C(=O)O)NC[C@H]([C@@H](Cl)Nc2cnno2)[C@]1(C(C)=O)C(N)=O**

conformer	shape	ΔE (kcal/mol)
1	C2-C3-C4-O5 159°; C3-C4-O6-H26 12°; C8-C9-C10-Cl11 66°; C9-C10-N12-C13 164°; C10-N12-C13-C14 170°; hydrogen bond N12-H···O21 2.04 Å; hydrogen bond N23-H···N7 2.13 Å	0.00
2	C2-C3-C4-O5 88°; C3-C4-O6-H26 -3°; C8-C9-C10-Cl11 48°; C9-C10-N12-C13 -54°; C10-N12-C13-C14 -22°; hydrogen bond O6-H···N7 2.02 Å; hydrogen bond N7-H···O21 2.23 Å; hydrogen bond N12-H···O24 2.05 Å; hydrogen bond N23-H···O5 1.83 Å	0.05
3	C2-C3-C4-O5 88°; C3-C4-O6-H26 -3°; C8-C9-C10-Cl11 162°; C9-C10-N12-C13 156°; C10-N12-C13-C14 -9°; hydrogen bond O6-H···N7 2.02 Å; hydrogen bond N7-H···O21 2.22 Å; hydrogen bond N12-H···O24 1.84 Å; hydrogen bond N23-H···O5 1.83 Å	0.39
4	C2-C3-C4-O5 68°; C3-C4-O6-H26 177°; C8-C9-C10-Cl11 48°; C9-C10-N12-C13 -57°; C10-N12-C13-C14 -20°; hydrogen bond N12-H···O24 2.07 Å; hydrogen bond N23-H···O5 1.83 Å	1.40
5	C2-C3-C4-O5 -124°; C3-C4-O6-H26 177°; C8-C9-C10-Cl11 -46°; C9-C10-N12-C13 168°; C10-N12-C13-C14 -15°; hydrogen bond N23-H···N7 2.10 Å	1.45

**C#CC1(C(=O)OC)CCCCC1**

conformer	shape	ΔE (kcal/mol)
1	C2-C3-C4-O5 124°; C3-C4-O6-C7 -179°; C2 on C3 axial; C4 on C3 equatorial	0.00
2	C2-C3-C4-O5 -103°; C3-C4-O6-C7 -177°; C2 on C3 equatorial; C4 on C3 axial	0.20

**C#C[C@]1(C(=O)OC)CCS[C@@H](C(F)F)C1**

conformer	shape	ΔE (kcal/mol)
1	C2-C3-C4-O5 -123°; C3-C4-O6-C7 179°; S10-C11-C12-F13 -172°; C2 on C3 axial; C4 on C3 equatorial; C12 on C11 equatorial	0.00
2	C2-C3-C4-O5 123°; C3-C4-O6-C7 180°; S10-C11-C12-F13 69°; C2 on C3 axial; C4 on C3 equatorial; C12 on C11 equatorial	0.27
3	C2-C3-C4-O5 -103°; C3-C4-O6-C7 179°; S10-C11-C12-F13 66°; C2 on C3 equatorial; C4 on C3 axial; C12 on C11 axial	0.64
4	C2-C3-C4-O5 117°; C3-C4-O6-C7 179°; S10-C11-C12-F13 -58°; C2 on C3 axial; C4 on C3 equatorial; C12 on C11 equatorial	1.12
5	C2-C3-C4-O5 -118°; C3-C4-O6-C7 -179°; S10-C11-C12-F13 -58°; C2 on C3 axial; C4 on C3 equatorial; C12 on C11 equatorial	1.19

**C#C[C@]1(C(=O)OC)CS[C@H](Cl)N[C@@]1(F)S**

conformer	shape	ΔE (kcal/mol)
1	C2-C3-C4-O5 110°; C3-C4-O6-C7 -180°; N12-C13-S15-H24 62°; C2 on C3 equatorial; C4 on C3 axial; Cl11 on C10 axial; F14 on C13 axial; S15 on C13 equatorial	0.00
2	C2-C3-C4-O5 -66°; C3-C4-O6-C7 179°; N12-C13-S15-H24 59°; C2 on C3 equatorial; C4 on C3 axial; Cl11 on C10 axial; F14 on C13 axial; S15 on C13 equatorial	2.51
3	C2-C3-C4-O5 -138°; C3-C4-O6-C7 177°; N12-C13-S15-H24 -48°; C2 on C3 axial; C4 on C3 equatorial; Cl11 on C10 equatorial; F14 on C13 equatorial; S15 on C13 axial	2.69

**C#C[C@]1(C(=O)OC)CS[C@@H](Cl)N[C@]1(F)S**

conformer	shape	ΔE (kcal/mol)
1	C2-C3-C4-O5 102°; C3-C4-O6-C7 176°; N12-C13-S15-H24 164°; C2 on C3 axial; C4 on C3 equatorial; Cl11 on C10 axial; F14 on C13 axial; S15 on C13 equatorial	0.00
2	C2-C3-C4-O5 -116°; C3-C4-O6-C7 -179°; N12-C13-S15-H24 161°; C2 on C3 axial; C4 on C3 equatorial; Cl11 on C10 axial; F14 on C13 axial; S15 on C13 equatorial	0.62
3	C2-C3-C4-O5 -147°; C3-C4-O6-C7 178°; N12-C13-S15-H24 -70°; C2 on C3 axial; C4 on C3 equatorial; Cl11 on C10 axial; F14 on C13 axial; S15 on C13 equatorial	0.62
4	C2-C3-C4-O5 -54°; C3-C4-O6-C7 177°; N12-C13-S15-H24 36°; C2 on C3 equatorial; C4 on C3 axial; Cl11 on C10 equatorial; F14 on C13 equatorial; S15 on C13 axial	1.52
5	C2-C3-C4-O5 112°; C3-C4-O6-C7 177°; N12-C13-S15-H24 -42°; C2 on C3 axial; C4 on C3 equatorial; Cl11 on C10 axial; F14 on C13 axial; S15 on C13 equatorial	1.70

**C#C[C@]1(C(=O)OC2CCCCC2)CNC[C@@H](B(O)O)C1**

conformer	shape	ΔE (kcal/mol)
1	C2-C3-C4-O5 3°; C3-C4-O6-C7 -177°; C4-O6-C7-C8 -159°; C15-C16-B17-O18 159°; C16-B17-O18-H39 178°; C2 on C3 axial; C4 on C3 equatorial; B17 on C16 equatorial; O6 on C7 axial	0.00
2	C2-C3-C4-O5 142°; C3-C4-O6-C7 -174°; C4-O6-C7-C8 82°; C15-C16-B17-O18 137°; C16-B17-O18-H39 -9°; hydrogen bond O18-H···O5 1.83 Å	1.68
3	C2-C3-C4-O5 -126°; C3-C4-O6-C7 -179°; C4-O6-C7-C8 -159°; C15-C16-B17-O18 -48°; C16-B17-O18-H39 -180°	7.20
4	C2-C3-C4-O5 146°; C3-C4-O6-C7 -174°; C4-O6-C7-C8 -158°; C15-C16-B17-O18 168°; C16-B17-O18-H39 179°	7.22
5	C2-C3-C4-O5 114°; C3-C4-O6-C7 176°; C4-O6-C7-C8 -81°; C15-C16-B17-O18 127°; C16-B17-O18-H39 178°	9.04